Deprotonation enthalpies of COP(=O)(O)OCC1CO1 (computed, gas phase, 298.15 K, machine-learned potential, ±0.02 eV):

ion formed: atom, deprotonation enthalpy (eV)
COP(=O)([O-])OCC1CO1: O, 14.289